Computed conformers (isolated molecules, atoms numbered as in the SMILES, hydrogens last, ±0.1 kcal/mol):

OCCc1nc([C@H](O)CC[C@H]2CCO[C@@](F)(Cl)SCC2)ns1:

| conformer | shape | energy above the lowest (kcal/mol) |
| --- | --- | --- |
| 1 | H23-O1-C2-C3 177°; O1-C2-C3-C4 -64°; C2-C3-C4-N5 -53°; N5-C6-C7-O8 175°; C6-C7-O8-H29 9°; hydrogen bond O8-H···N21 2.09 Å | 0.00 |
| 2 | H23-O1-C2-C3 174°; O1-C2-C3-C4 -65°; C2-C3-C4-N5 -62°; N5-C6-C7-O8 -175°; C6-C7-O8-H29 -4°; hydrogen bond O8-H···N21 2.07 Å | 1.30 |
| 3 | H23-O1-C2-C3 -179°; O1-C2-C3-C4 65°; C2-C3-C4-N5 69°; N5-C6-C7-O8 49°; C6-C7-O8-H29 -46° | 2.08 |
| 4 | H23-O1-C2-C3 67°; O1-C2-C3-C4 -61°; C2-C3-C4-N5 4°; N5-C6-C7-O8 -134°; C6-C7-O8-H29 -174°; hydrogen bond O1-H···N5 2.11 Å | 2.09 |
| 5 | H23-O1-C2-C3 65°; O1-C2-C3-C4 -65°; C2-C3-C4-N5 5°; N5-C6-C7-O8 30°; C6-C7-O8-H29 -38°; hydrogen bond O1-H···N5 2.22 Å; hydrogen bond O8-H···N5 2.25 Å | 2.10 |

NC(N)C(=O)NCC1CC1:

| conformer | shape | energy above the lowest (kcal/mol) |
| --- | --- | --- |
| 1 | H11-N1-C2-N3 -155°; N1-C2-N3-H14 36°; N1-C2-C4-O5 35°; C2-C4-N6-C7 180°; C4-N6-C7-C8 -96°; hydrogen bond N1-H···O5 2.18 Å; hydrogen bond N6-H···N3 2.16 Å | 0.00 |
| 2 | H11-N1-C2-N3 85°; N1-C2-N3-H14 37°; N1-C2-C4-O5 38°; C2-C4-N6-C7 -175°; C4-N6-C7-C8 97°; hydrogen bond N1-H···O5 2.20 Å | 0.41 |
| 3 | H11-N1-C2-N3 -36°; N1-C2-N3-H14 -85°; N1-C2-C4-O5 -161°; C2-C4-N6-C7 177°; C4-N6-C7-C8 -159°; hydrogen bond N3-H···O5 2.20 Å | 0.89 |
| 4 | H11-N1-C2-N3 -65°; N1-C2-N3-H14 56°; N1-C2-C4-O5 26°; C2-C4-N6-C7 -179°; C4-N6-C7-C8 -96° | 1.31 |
| 5 | H11-N1-C2-N3 60°; N1-C2-N3-H14 177°; N1-C2-C4-O5 -160°; C2-C4-N6-C7 173°; C4-N6-C7-C8 -94° | 1.35 |

N#C[C@H]1C[C@@H](Br)CO1:

| conformer | shape | energy above the lowest (kcal/mol) |
| --- | --- | --- |
| 1 | differs in other angles | 0.00 |
| 2 | differs in other angles | 0.82 |

14
N#C[C@H]1C[C@@H](Br)CO1 conformer 1, 0.00 kcal/mol
N 0.3532 1.5669 2.7724
C 0.4652 0.7174 1.9963
C 0.5825 -0.3635 0.9974
C -0.7839 -0.6600 0.3281
C -0.5010 -0.3552 -1.1429
Br -2.0116 0.4127 -2.0738
C 0.6778 0.5967 -1.0659
O 1.4740 0.0173 -0.0399
H 1.0087 -1.2348 1.4882
H -1.5575 -0.0015 0.7138
H -1.0934 -1.6891 0.4836
H -0.2345 -1.2486 -1.6977
H 0.3461 1.6017 -0.7883
H 1.2744 0.6399 -1.9712

14
N#C[C@H]1C[C@@H](Br)CO1 conformer 2, 0.82 kcal/mol
N 0.3910 0.0679 -3.2266
C 0.0908 0.3642 -2.1504
C -0.3592 0.7639 -0.8046
C -0.9885 -0.3969 -0.0159
C 0.1449 -0.8368 0.8963
Br 1.3315 -2.0820 -0.0151
C 0.8463 0.4780 1.1646
O 0.7515 1.2217 -0.0460
H -1.0693 1.5813 -0.9338
H -1.8000 -0.0089 0.6003
H -1.3724 -1.1878 -0.6518
H -0.1874 -1.3445 1.7945
H 1.8965 0.3749 1.4180
H 0.3241 1.0051 1.9705

N#Cn1nnnc1CNC(F)(F)F:

| conformer | shape | energy above the lowest (kcal/mol) |
| --- | --- | --- |
| 1 | N6-C7-C8-N9 27°; C7-C8-N9-C10 86°; C8-N9-C10-F11 -171° | 0.00 |
| 2 | N6-C7-C8-N9 -108°; C7-C8-N9-C10 -161°; C8-N9-C10-F11 -174° | 0.14 |
| 3 | N6-C7-C8-N9 132°; C7-C8-N9-C10 -83°; C8-N9-C10-F11 63° | 0.22 |
| 4 | N6-C7-C8-N9 -128°; C7-C8-N9-C10 150°; C8-N9-C10-F11 55° | 1.06 |
| 5 | N6-C7-C8-N9 -78°; C7-C8-N9-C10 -89°; C8-N9-C10-F11 -177° | 1.74 |

16
N#Cn1nnnc1CNC(F)(F)F conformer 1, 0.00 kcal/mol
N -0.5284 -0.2806 3.6464
C -0.4063 0.4040 2.7215
N -0.2828 1.1544 1.6095
N 0.0250 2.4969 1.6481
N 0.0688 2.8700 0.4329
N -0.1967 1.8381 -0.4304
C -0.4084 0.7869 0.3082
C -0.7782 -0.5773 -0.1839
N -0.2924 -0.8340 -1.5256
C 1.0195 -1.3246 -1.5889
F 1.4270 -1.3443 -2.8491
F 1.0833 -2.5586 -1.0884
F 1.9174 -0.5998 -0.8861
H -0.3940 -1.3394 0.4928
H -1.8644 -0.6631 -0.1767
H -0.3894 -0.0287 -2.1302

16
N#Cn1nnnc1CNC(F)(F)F conformer 2, 0.14 kcal/mol
N -0.6874 2.7867 1.2627
C -0.4436 2.3073 0.2385
N -0.1278 1.7261 -0.9361
N -0.3150 2.3521 -2.1429
N 0.1031 1.5318 -3.0238
N 0.5682 0.3704 -2.4610
C 0.4218 0.5054 -1.1731
C 0.7406 -0.4949 -0.1209
N -0.5104 -1.0086 0.4288
C -0.3875 -1.6333 1.6802
F -1.5514 -2.1662 2.0251
F -0.0132 -0.7559 2.6061
F 0.5281 -2.6239 1.7080
H 1.3752 -1.2614 -0.5644
H 1.2905 -0.0120 0.6863
H -0.9912 -1.6235 -0.2135

16
N#Cn1nnnc1CNC(F)(F)F conformer 3, 0.22 kcal/mol
N 2.0325 -1.8868 1.6301
C 1.3654 -1.7769 0.6916
N 0.6144 -1.6335 -0.4188
N 0.1913 -2.7150 -1.1549
N -0.4431 -2.2288 -2.1459
N -0.4715 -0.8582 -2.1129
C 0.1850 -0.5058 -1.0450
C 0.4498 0.8849 -0.5795
N 0.1465 1.0325 0.8378
C -1.2003 1.2714 1.1514
F -1.9511 0.2351 0.7818
F -1.7233 2.3522 0.5408
F -1.3247 1.4619 2.4573
H -0.1162 1.5581 -1.2238
H 1.5086 1.1026 -0.7105
H 0.7368 1.7063 1.3005

16
N#Cn1nnnc1CNC(F)(F)F conformer 4, 1.06 kcal/mol
N 2.3603 -1.5894 -1.3284
C 1.5906 -1.7394 -0.4770
N 0.6806 -1.8124 0.5109
N 0.3747 -2.9832 1.1651
N -0.5047 -2.6680 2.0290
N -0.8153 -1.3317 1.9847
C -0.0783 -0.8157 1.0435
C -0.0321 0.6099 0.6128
N -0.2239 0.7180 -0.8306
C -0.8455 1.9049 -1.2461
F -0.2249 3.0246 -0.8178
F -2.0906 1.9734 -0.7831
F -0.8671 1.9521 -2.5707
H 0.9022 1.0659 0.9484
H -0.8513 1.1103 1.1217
H 0.6253 0.5807 -1.3624

C=C[C@H](Cc1ccccc1)OC/C=C/CC:

| conformer | shape | energy above the lowest (kcal/mol) |
| --- | --- | --- |
| 1 | C1-C2-C3-C4 -119°; C2-C3-C4-C5 174°; C3-C4-C5-C6 -89°; C2-C3-O11-C12 -73°; C3-O11-C12-C13 -81° | 0.00 |
| 2 | C1-C2-C3-C4 -120°; C2-C3-C4-C5 173°; C3-C4-C5-C6 83°; C2-C3-O11-C12 -77°; C3-O11-C12-C13 -178° | 1.69 |
| 3 | C1-C2-C3-C4 -120°; C2-C3-C4-C5 170°; C3-C4-C5-C6 -99°; C2-C3-O11-C12 -76°; C3-O11-C12-C13 178° | 1.72 |
| 4 | C1-C2-C3-C4 109°; C2-C3-C4-C5 170°; C3-C4-C5-C6 86°; C2-C3-O11-C12 -84°; C3-O11-C12-C13 178° | 1.78 |
| 5 | C1-C2-C3-C4 -117°; C2-C3-C4-C5 -56°; C3-C4-C5-C6 -79°; C2-C3-O11-C12 -67°; C3-O11-C12-C13 -173° | 1.99 |